Bond dissociation enthalpies, computed (gas phase, 298.15 K, some bonds left out, machine-learned potential, ±0.019 eV):

O=C(Cc1ccc(F)cc1)Oc1ccccc1

bond: radicals formed | bond dissociation enthalpy (eV)
C-F: O=C(Cc1cc[c]cc1)Oc1ccccc1 + [F] | 5.483
C-H: O=C(Cc1c[c]c(F)cc1)Oc1ccccc1 + [H] | 4.996
C-H: O=C(Cc1ccc(F)cc1)Oc1[c]cccc1 + [H] | 4.971
C-H: O=C(Cc1[c]cc(F)cc1)Oc1ccccc1 + [H] | 4.918
C-H: O=C(Cc1ccc(F)cc1)Oc1cc[c]cc1 + [H] | 4.915
C-H: O=C(Cc1ccc(F)cc1)Oc1c[c]ccc1 + [H] | 4.896
C-O: [O]C(=O)Cc1ccc(F)cc1 + [c]1ccccc1 | 4.357
C-C: [CH2]C(=O)Oc1ccccc1 + Fc1cc[c]cc1 | 4.302
C-H: O=C([CH]c1ccc(F)cc1)Oc1ccccc1 + [H] | 3.642
C-O: O=[C]Cc1ccc(F)cc1 + [O]c1ccccc1 | 3.314

CC(CCl)N=[N+]=[N-]

C-H: [CH2]C(CCl)N=[N+]=[N-] + [H] | 4.463
C-H: CC([CH]Cl)N=[N+]=[N-] + [H] | 4.243
C-H: C[C](CCl)N=[N+]=[N-] + [H] | 3.817
C-Cl: [CH2]C(C)N=[N+]=[N-] + [Cl] | 3.682
C-C: [CH3] + [N-]=[N+]=N[CH]CCl | 3.530
C-C: C[CH]N=[N+]=[N-] + [CH2]Cl | 3.431
C-N: C[CH]CCl + [N]=[N+]=[N-] | 3.061

CSCC(F)F

C-F: CSC[CH]F + [F] | 5.198
C-H: CSC[C](F)F + [H] | 4.387
C-H: [CH2]SCC(F)F + [H] | 4.118
C-H: CS[CH]C(F)F + [H] | 4.076
C-C: [CH2]SC + F[CH]F | 3.792
C-S: [CH3] + FC(F)C[S] | 3.238
C-S: C[S] + [CH2]C(F)F | 3.235